Reaction thermochemistry (computed, gas phase, 298.15 K, ±4 kJ/mol)

reaction: type | reaction enthalpy (kJ/mol) | ΔG (kJ/mol) | log10 K
- CC(=O)NCCc1cccc(Cl)c1 + methane, C ⇌ CCc1cccc(Cl)c1 + N-methylacetamide, CNC(C)=O: exchange of groups with methane | 25.1 | 9.4 | -1.7
- CC(=O)NCCc1cccc(N(C)C)c1 + chlorine, ClCl ⇌ CC(=O)NCCc1cc(N(C)C)ccc1Cl + hydrogen chloride, Cl: chlorination of the aromatic ring | -126.1 | -123.1 | 21.6
- CC(=O)NCCc1cccc(S(C)(=O)=O)c1 + nitric acid, O[N+](=O)[O-] ⇌ CC(=O)NCCc1cccc(S(C)(=O)=O)c1[N+](=O)[O-] + water, O: nitration of the aromatic ring with nitric acid | -93.0 | -87.7 | 15.4
- CC(=O)NCCc1cccc(S)c1 + chlorine, ClCl ⇌ CC(=O)NC(Cl)Cc1cccc(S)c1 + hydrogen chloride, Cl: chlorination of a saturated carbon | -129.7 | -126.6 | 22.2